**Isomers, calculated (gas phase, 298.15 K)**

**C10H13F3N2O4 (±0.013 eV)**

isomer                                                                 relative enthalpy (eV)
C[C@@H]1C[C@@H]2O[C@@H]([N+](=O)[O-])[C@@H](C(F)(F)F)[C@]2(C(N)=O)C1   0.000
C[C@@H]1C[C@@H]2O[C@@H]([N+](=O)[O-])[C@H](C(F)(F)F)[C@@]2(C(N)=O)C1   0.474
C[C@@H]1C[C@@H]2O[C@H]([N+](=O)[O-])[C@@H](C(F)(F)F)[C@@]2(C(N)=O)C1   0.485
C[C@@H]1C[C@@H]2O[C@@H]([N+](=O)[O-])[C@@H](C(F)(F)F)[C@@]2(C(N)=O)C1  0.609

**C14H22F4O3S (±0.014 eV)**

isomer                                              relative enthalpy (eV)
CO[C@@]1(OC(F)(F)F)C[C@H](SCC2(F)CC2)CC[C@H]1CCO    0.000
CO[C@@]1(OC(F)(F)F)C[C@@H](SCC2(F)CC2)CC[C@H]1CCO   0.043
CO[C@@]1(OC(F)(F)F)C[C@H](SCC2(F)CC2)CC[C@@H]1CCO   0.061
CO[C@@]1(OC(F)(F)F)C[C@@H](SCC2(F)CC2)CC[C@@H]1CCO  0.118

**C17H31NO (±0.013 eV)**

isomer                               relative enthalpy (eV)
C=C[C@@]1(COC2CCCCC2)CCCCC[C@@H]1NC  0.000
C=C[C@@]1(COC2CCCCC2)CCCCC[C@H]1NC   0.037

**C14H22N4O2 (±0.04 eV)**

isomer                                                      relative enthalpy (eV)
CC(C)(C)[C@@H]1CC[C@H](NC(=O)n2ccnc2)[C@H]1C(N)=O           0.000
CN[C@@]12CCC[C@@H](C(=O)Nc3ncc[nH]3)[C@@H]1COCC2            1.122
COc1cncc(N(CN)C(=O)N[C@@H]2CC[C@@H](C)C2)c1                 1.505
CNNc1ccccc1CN[C@@]1(C(N)=O)CCCCO1                           2.249
OCc1ncc([C@@H](O)[C@@H]2CC[C@H]3CCCC[C@@H]3N2)nn1           2.372
CC[C@@H](c1ncn(C(C)C)c1OC)c1ccnn1CO                         2.414
C[C@@H](CCOCO)c1nncn1CCCn1cccc1                             2.554
CO[C@@H]1[C@@H](N)CC[C@H]1N[C@H](C)c1ccnnc1C(C)=O           3.113
CC(C)(C)OC[C@@](C)(CCN)c1cnc2cnoc2n1                        3.126
C#C[C@@H]1CNC[C@H]1[C@@H](/C=N/O)[C@@H]1C[C@H](C)CN1C(N)=O  4.207
O/N=C/c1nnoc1CC[C@@]12CCCC[C@H]1NCCC2                       4.383

**C9H9N3O4 (±0.03 eV)**

isomer                                    relative enthalpy (eV)
COc1[nH]c(NC(=O)CC(=O)O)cc1C#N            0.000
CO[C@@](O)(C(N)=O)c1nc2ncccc2o1           0.257
COc1ncc2c(n1)[C@@](C=O)([N+](=O)[O-])CC2  3.446

**C11H18N4O2 (±0.012 eV)**

isomer                                     relative enthalpy (eV)
NN[C@@H]1CCC[C@@H]1O[C@@H]1CCc2nc[nH]c2O1  0.000
NN[C@@H]1CCC[C@H]1O[C@H]1CCc2nc[nH]c2O1    0.027
NN[C@@H]1CCC[C@H]1O[C@@H]1CCc2nc[nH]c2O1   0.095
NN[C@@H]1CCC[C@@H]1O[C@H]1CCc2nc[nH]c2O1   0.096

**C8H16N2O (±0.009 eV)**

isomer               relative enthalpy (eV)
CN(C)CC(=O)/C=C/CCN  0.000
CN(C)CC(=O)/C=C\CCN  0.082

**C12H17NS (±0.01 eV)**

isomer                   relative enthalpy (eV)
CSC/C=C/c1cccc(N(C)C)c1  0.000
CSC/C=C\c1cccc(N(C)C)c1  0.081